# Calculated conformers (gas phase, atoms numbered as in the SMILES, hydrogens last, ±0.4 kJ/mol)

## NC(=O)[C@H](Nc1cccs1)C(=O)O

conformer: shape | ΔE (kJ/mol)
- 1: H14-N1-C2-O3 -176°; N1-C2-C4-N5 -1°; C2-C4-N5-C6 94°; C4-N5-C6-C7 -27°; C2-C4-C11-O12 139°; hydrogen bond N5-H···O12 2.09 Å; hydrogen bond O13-H···O3 1.77 Å | 0.0
- 2: H14-N1-C2-O3 -175°; N1-C2-C4-N5 -2°; C2-C4-N5-C6 103°; C4-N5-C6-C7 135°; C2-C4-C11-O12 138°; hydrogen bond N5-H···O12 2.09 Å; hydrogen bond O13-H···O3 1.77 Å | 2.3
- 3: H14-N1-C2-O3 170°; N1-C2-C4-N5 172°; C2-C4-N5-C6 143°; C4-N5-C6-C7 27°; C2-C4-C11-O12 -67°; hydrogen bond N1-H···O12 2.11 Å; hydrogen bond N5-H···O3 2.04 Å | 3.1
- 4: H14-N1-C2-O3 168°; N1-C2-C4-N5 174°; C2-C4-N5-C6 133°; C4-N5-C6-C7 -140°; C2-C4-C11-O12 -64°; hydrogen bond N1-H···O12 2.10 Å; hydrogen bond N5-H···O3 2.03 Å | 5.4
- 5: H14-N1-C2-O3 -173°; N1-C2-C4-N5 -28°; C2-C4-N5-C6 -70°; C4-N5-C6-C7 7°; C2-C4-C11-O12 163°; hydrogen bond O13-H···O3 1.67 Å | 12.2

## O=C(NCS)OCc1ccccc1

- 1: O1-C2-N3-C4 13°; C2-N3-C4-S5 74°; N3-C4-S5-H17 -70°; O1-C2-O6-C7 -5°; C2-O6-C7-C8 -83° | 0.0
- 2: O1-C2-N3-C4 -14°; C2-N3-C4-S5 -74°; N3-C4-S5-H17 70°; O1-C2-O6-C7 -6°; C2-O6-C7-C8 -85° | 0.3
- 3: O1-C2-N3-C4 -12°; C2-N3-C4-S5 -74°; N3-C4-S5-H17 70°; O1-C2-O6-C7 -6°; C2-O6-C7-C8 -86° | 0.4
- 4: O1-C2-N3-C4 -13°; C2-N3-C4-S5 -72°; N3-C4-S5-H17 71°; O1-C2-O6-C7 0°; C2-O6-C7-C8 173° | 3.9
- 5: O1-C2-N3-C4 167°; C2-N3-C4-S5 -71°; N3-C4-S5-H17 75°; O1-C2-O6-C7 -1°; C2-O6-C7-C8 -159° | 9.5

## C[C@H](C(=O)O[C@@H](C)N(C)c1ncns1)c1cccnc1O

- 1: C1-C2-C3-O4 -19°; C2-C3-O5-C6 167°; C3-O5-C6-C7 169°; O5-C6-N8-C9 110°; C6-N8-C10-N11 -8° | 0.0
- 2: C1-C2-C3-O4 -28°; C2-C3-O5-C6 158°; C3-O5-C6-C7 159°; O5-C6-N8-C9 -53°; C6-N8-C10-N11 11° | 2.9
- 3: C1-C2-C3-O4 -23°; C2-C3-O5-C6 160°; C3-O5-C6-C7 162°; O5-C6-N8-C9 -65°; C6-N8-C10-N11 170° | 3.4
- 4: C1-C2-C3-O4 75°; C2-C3-O5-C6 174°; C3-O5-C6-C7 85°; O5-C6-N8-C9 -77°; C6-N8-C10-N11 -168° | 4.7
- 5: C1-C2-C3-O4 -166°; C2-C3-O5-C6 174°; C3-O5-C6-C7 162°; O5-C6-N8-C9 139°; C6-N8-C10-N11 -164° | 12.3

## C[C@@H](C(=O)O[C@@H](C)N(C)c1ncns1)c1cccnc1O

- 1: C1-C2-C3-O4 -3°; C2-C3-O5-C6 -165°; C3-O5-C6-C7 -66°; O5-C6-N8-C9 -95°; C6-N8-C10-N11 -168° | 0.0
- 2: C1-C2-C3-O4 -127°; C2-C3-O5-C6 166°; C3-O5-C6-C7 97°; O5-C6-N8-C9 -76°; C6-N8-C10-N11 -164° | 2.1
- 3: C1-C2-C3-O4 30°; C2-C3-O5-C6 -178°; C3-O5-C6-C7 83°; O5-C6-N8-C9 -70°; C6-N8-C10-N11 18° | 3.2
- 4: C1-C2-C3-O4 -89°; C2-C3-O5-C6 171°; C3-O5-C6-C7 153°; O5-C6-N8-C9 -64°; C6-N8-C10-N11 175° | 5.2